Computed isomers (gas phase, 298.15 K)

**C7H9NO2 (±0.8 kJ/mol)**

| isomer | relative enthalpy (kJ/mol) |
| --- | --- |
| C#CCC/C(=N\O)[C@H]1CO1 | 4 |
| C#CCC/C(=N/O)[C@H]1CO1 | 0 |

**C11H10N2O2 (±1 kJ/mol)**

| isomer | relative enthalpy (kJ/mol) |
| --- | --- |
| N#CC(=O)/C=C\[C@H](O)c1ccc(N)cc1 | 15 |
| N#CC(=O)/C=C/[C@H](O)c1ccc(N)cc1 | 0 |

**C7H6N4O (±0.9 kJ/mol)**

| isomer | relative enthalpy (kJ/mol) |
| --- | --- |
| O/N=C\c1ccc2[nH]nnc2c1 | 11 |
| O/N=C/c1ccc2[nH]nnc2c1 | 0 |

**C9H12N2 (±0.9 kJ/mol)**

| isomer | relative enthalpy (kJ/mol) |
| --- | --- |
| Cc1ccc(/C=N\CN)cc1 | 23 |
| Cc1ccc(/C=N/CN)cc1 | 0 |

**C9H14O4 (±1 kJ/mol)**

| isomer | relative enthalpy (kJ/mol) |
| --- | --- |
| COC[C@H]1COC(=O)[C@H]1CC(C)=O | 4 |
| COC[C@H]1COC(=O)[C@@H]1CC(C)=O | 0 |

**C7H13NO3 (±2 kJ/mol)**

| isomer | relative enthalpy (kJ/mol) |
| --- | --- |
| CC[C@H]1CCC[C@H]([N+](=O)[O-])O1 | 286 |
| NC(=O)[C@H]1CCC[C@@H](CO)O1 | 0 |

**C6H8N2O2 (±0.8 kJ/mol)**

| isomer | relative enthalpy (kJ/mol) |
| --- | --- |
| N/C=C/C=C\C=C/[N+](=O)[O-] | 17 |
| N/C=C/C=C/C=C\[N+](=O)[O-] | 8 |
| N/C=C/C=C\C=C\[N+](=O)[O-] | 5 |
| N/C=C/C=C/C=C/[N+](=O)[O-] | 0 |

**C15H20O3 (±1.2 kJ/mol)**

| isomer | relative enthalpy (kJ/mol) |
| --- | --- |
| COc1ccc(/C(O)=C\C(=O)CC(C)(C)C)cc1 | 61 |
| COc1ccc(/C(O)=C/C(=O)CC(C)(C)C)cc1 | 0 |